Bonds broken and formed, calculated (gas phase, 298.15 K, bond dissociation enthalpies in kJ/mol, ±1.7 kJ/mol)

C=NCC + O -> CCO + C=N: ΔH 42 kJ/mol
  broken: C-N in C=NCC 306, O-H in O 496
  formed: C-O in CCO 393, N-H in C=N 367